## Proton affinities of C=COC(=O)CC=O, computed (gas phase, 298.15 K, machine-learned potential, ±1.9 kJ/mol)

ion formed: atom | proton affinity (kJ/mol)
- C=COC(=[OH+])CC=O: O | 840.3